# Computed conformers (gas phase, atoms numbered as in the SMILES, hydrogens last, ±0.4 kJ/mol)

## CC(=O)O/C(C[SiH3])=N/O

{"conformer": "1", "shape": "C1-C2-O4-C5 -180°; C2-O4-C5-C6 64°; O4-C5-C6-Si7 -108°; C5-N8-O9-H18 -178°", "delta_e_kj_per_mol": 0.00}
{"conformer": "2", "shape": "C1-C2-O4-C5 -177°; C2-O4-C5-C6 63°; O4-C5-C6-Si7 -109°; C5-N8-O9-H18 -178°", "delta_e_kj_per_mol": 0.10}
{"conformer": "3", "shape": "C1-C2-O4-C5 180°; C2-O4-C5-C6 -76°; O4-C5-C6-Si7 -83°; C5-N8-O9-H18 179°", "delta_e_kj_per_mol": 2.98}

## CCc1c[nH]c2cc(OC(C)=O)ccc12

{"conformer": "1", "shape": "C1-C2-C3-C4 108°; C7-C8-O9-C10 55°; C8-O9-C10-C11 178°", "delta_e_kj_per_mol": 0.00}
{"conformer": "2", "shape": "C1-C2-C3-C4 2°; C7-C8-O9-C10 -60°; C8-O9-C10-C11 -177°", "delta_e_kj_per_mol": 0.04}
{"conformer": "3", "shape": "C1-C2-C3-C4 107°; C7-C8-O9-C10 -106°; C8-O9-C10-C11 -178°", "delta_e_kj_per_mol": 0.43}
{"conformer": "4", "shape": "C1-C2-C3-C4 -110°; C7-C8-O9-C10 -119°; C8-O9-C10-C11 -180°", "delta_e_kj_per_mol": 0.77}

## CC(=O)CC#C[N+](=O)[O-]

{"conformer": "1", "shape": "C1-C2-C4-C5 -35°", "delta_e_kj_per_mol": 0.00}
{"conformer": "2", "shape": "C1-C2-C4-C5 180°", "delta_e_kj_per_mol": 3.45}

## Cc1ccc([P@H]Cc2ccc(F)cc2)cc1

{"conformer": "1", "shape": "C4-C5-P6-C7 -100°; C5-P6-C7-C8 69°; P6-C7-C8-C9 -97°", "delta_e_kj_per_mol": 0.00}
{"conformer": "2", "shape": "C4-C5-P6-C7 -101°; C5-P6-C7-C8 68°; P6-C7-C8-C9 -97°", "delta_e_kj_per_mol": 0.13}
{"conformer": "3", "shape": "C4-C5-P6-C7 79°; C5-P6-C7-C8 68°; P6-C7-C8-C9 -98°", "delta_e_kj_per_mol": 0.22}
{"conformer": "4", "shape": "C4-C5-P6-C7 -98°; C5-P6-C7-C8 68°; P6-C7-C8-C9 -99°", "delta_e_kj_per_mol": 0.24}
{"conformer": "5", "shape": "C4-C5-P6-C7 76°; C5-P6-C7-C8 -167°; P6-C7-C8-C9 100°", "delta_e_kj_per_mol": 4.83}